**Bond strengths, computed (gas phase, 298.15 K, some bonds left out, ±0.02 eV)**

COC(=O)C(C)=CF

| bond | radicals formed | bond dissociation enthalpy (eV) |
| --- | --- | --- |
| C-O | methyl radical ([CH3]) + CC(=CF)C([O])=O | 3.821 |
| C-H | [CH2]C(=CF)C(=O)OC + hydrogen atom ([H]) | 3.876 |
| C-O | methoxy radical (C[O]) + CC([C]=O)=CF | 4.288 |
| C-H | [CH2]OC(=O)C(C)=CF + hydrogen atom ([H]) | 4.306 |
| C-C | CO[C]=O + C[C]=CF | 4.613 |
| C-C | COC(=O)[C]=CF + methyl radical ([CH3]) | 4.641 |
| C-H | COC(=O)C(C)=[C]F + hydrogen atom ([H]) | 4.945 |
| C-F | [CH]=C(C)C(=O)OC + fluorine atom ([F]) | 5.418 |

COC(=O)C(C)=Cc1ccccc1

| bond | radicals formed | bond dissociation enthalpy (eV) |
| --- | --- | --- |
| C-O | methyl radical ([CH3]) + CC(=Cc1ccccc1)C([O])=O | 3.743 |
| C-H | [CH2]C(=Cc1ccccc1)C(=O)OC + hydrogen atom ([H]) | 3.750 |
| C-O | methoxy radical (C[O]) + CC([C]=O)=Cc1ccccc1 | 4.269 |
| C-C | COC(=O)[C]=Cc1ccccc1 + methyl radical ([CH3]) | 4.381 |
| C-C | CO[C]=O + C[C]=Cc1ccccc1 | 4.406 |
| C-H | COC(=O)C(C)=[C]c1ccccc1 + hydrogen atom ([H]) | 4.483 |
| C-H | COC(=O)C(C)=Cc1[c]cccc1 + hydrogen atom ([H]) | 4.822 |
| C-H | COC(=O)C(C)=Cc1c[c]ccc1 + hydrogen atom ([H]) | 4.884 |
| C-H | COC(=O)C(C)=Cc1cc[c]cc1 + hydrogen atom ([H]) | 4.896 |
| C-C | [CH]=C(C)C(=O)OC + phenyl radical ([c]1ccccc1) | 5.030 |

COC(=O)C=C(C)C(N)=O

| bond | radicals formed | bond dissociation enthalpy (eV) |
| --- | --- | --- |
| C-H | [CH2]C(=CC(=O)OC)C(N)=O + hydrogen atom ([H]) | 3.762 |
| C-O | methyl radical ([CH3]) + CC(=CC([O])=O)C(N)=O | 3.824 |
| C-N | COC(=O)C=C(C)[C]=O + amino radical ([NH2]) | 4.016 |
| C-C | C[C]=CC(=O)OC + N[C]=O | 4.079 |
| C-H | [CH2]OC(=O)C=C(C)C(N)=O + hydrogen atom ([H]) | 4.294 |
| C-O | methoxy radical (C[O]) + CC(=C[C]=O)C(N)=O | 4.307 |
| C-C | COC(=O)C=[C]C(N)=O + methyl radical ([CH3]) | 4.397 |
| C-C | CO[C]=O + [CH]=C(C)C(N)=O | 4.468 |
| C-H | COC(=O)[C]=C(C)C(N)=O + hydrogen atom ([H]) | 4.669 |
| N-H | COC(=O)C=C(C)C([NH])=O + hydrogen atom ([H]) | 4.818 |

COC(=O)C=C(C)[N+](=O)[O-]

| bond | radicals formed | bond dissociation enthalpy (eV) |
| --- | --- | --- |
| C-N | C[C]=CC(=O)OC + O=[N+][O-] | 2.898 |
| C-H | [CH2]C(=CC(=O)OC)[N+](=O)[O-] + hydrogen atom ([H]) | 3.767 |
| C-O | methyl radical ([CH3]) + CC(=CC([O])=O)[N+](=O)[O-] | 3.883 |
| C-O | methoxy radical (C[O]) + CC(=C[C]=O)[N+](=O)[O-] | 3.974 |
| C-H | [CH2]OC(=O)C=C(C)[N+](=O)[O-] + hydrogen atom ([H]) | 4.306 |
| C-C | CO[C]=O + [CH]=C(C)[N+](=O)[O-] | 4.555 |
| C-C | COC(=O)C=[C][N+](=O)[O-] + methyl radical ([CH3]) | 4.821 |
| C-H | COC(=O)[C]=C(C)[N+](=O)[O-] + hydrogen atom ([H]) | 4.926 |